Computed isomers of C17H24N2O (isolated molecules, 298.15 K, ±1.3 kJ/mol):

isomer                                         enthalpy above the lowest of these (kJ/mol)
c1cc2c(cc1N[C@@H]1C[C@@H]3CCCN[C@H]3C1)OCCC2   0
c1cc2c(cc1N[C@@H]1C[C@@H]3CCCN[C@@H]3C1)OCCC2  0
c1cc2c(cc1N[C@@H]1C[C@H]3CCCN[C@@H]3C1)OCCC2   0
c1cc2c(cc1N[C@@H]1C[C@H]3CCCN[C@H]3C1)OCCC2    15